## Enthalpies of homolysis, calculated (gas phase, 298.15 K, ±0.5 kcal/mol)

### C[Si](C)(C)OC=CC(=O)O

bond	radicals formed	enthalpy of homolysis (kcal/mol)
C-Si	methyl radical, [CH3] + C[Si](C)OC=CC(=O)O	94.9
O-Si	C[Si](C)C + [O]C=CC(=O)O	103.3
C-O	C[Si](C)(C)[O] + [CH]=CC(=O)O	114.7
C-C	[CH]=CO[Si](C)(C)C + O=[C]O	108.5
C-O	C[Si](C)(C)OC=C[C]=O + hydroxyl radical, [OH]	108.0
C-H	[CH2][Si](C)(C)OC=CC(=O)O + hydrogen atom, [H]	101.5
C-H	C[Si](C)(C)O[C]=CC(=O)O + hydrogen atom, [H]	107.2
C-H	C[Si](C)(C)OC=[C]C(=O)O + hydrogen atom, [H]	113.9
O-H	C[Si](C)(C)OC=CC([O])=O + hydrogen atom, [H]	109.4

### CC(=O)c1cccc2ccc(S(C)(=O)=O)cc12

bond	radicals formed	enthalpy of homolysis (kcal/mol)
C-C	methyl radical, [CH3] + CS(=O)(=O)c1ccc2cccc([C]=O)c2c1	83.4
C-C	acetyl radical, C[C]=O + CS(=O)(=O)c1ccc2ccc[c]c2c1	95.2
C-S	CC(=O)c1cccc2cc[c]cc12 + C[S](=O)=O	82.8
C-S	CC(=O)c1cccc2ccc([S](=O)=O)cc12 + methyl radical, [CH3]	72.0
C-H	[CH2]C(=O)c1cccc2ccc(S(C)(=O)=O)cc12 + hydrogen atom, [H]	95.7
C-H	CC(=O)c1[c]ccc2ccc(S(C)(=O)=O)cc12 + hydrogen atom, [H]	111.4
C-H	CC(=O)c1c[c]cc2ccc(S(C)(=O)=O)cc12 + hydrogen atom, [H]	113.2
C-H	CC(=O)c1cc[c]c2ccc(S(C)(=O)=O)cc12 + hydrogen atom, [H]	113.4
C-H	CC(=O)c1cccc2[c]cc(S(C)(=O)=O)cc12 + hydrogen atom, [H]	113.4
C-H	CC(=O)c1cccc2c[c]c(S(C)(=O)=O)cc12 + hydrogen atom, [H]	114.8
C-H	[CH2]S(=O)(=O)c1ccc2cccc(C(C)=O)c2c1 + hydrogen atom, [H]	104.3
C-H	CC(=O)c1cccc2ccc(S(C)(=O)=O)[c]c12 + hydrogen atom, [H]	111.9

### CC(C)C=CP

bond	radicals formed	enthalpy of homolysis (kcal/mol)
C-C	methyl radical, [CH3] + C[CH]C=CP	73.1
C-C	isopropyl radical, C[CH]C + [CH]=CP	97.6
C-P	[CH]=CC(C)C + [PH2]	81.6
C-H	[CH2]C(C)C=CP + hydrogen atom, [H]	101.9
C-H	C[C](C)C=CP + hydrogen atom, [H]	81.5
C-H	CC(C)[C]=CP + hydrogen atom, [H]	106.7
C-H	CC(C)C=[C]P + hydrogen atom, [H]	102.7
P-H	CC(C)C=C[PH] + hydrogen atom, [H]	75.5